# Computed conformers (isolated molecules, atoms numbered as in the SMILES, hydrogens last, from a machine-learned potential, ±0.4 kJ/mol)

## C[Si](C)(C)[C@@H]1NCC[C@@H]2N[C@H](OC(=O)c3ccccc3)CC[C@@H]21

conformer	shape	relative energy (kJ/mol)
1	C1-Si2-C5-N6 170°; N10-C11-O12-C13 66°; C11-O12-C13-O14 3°; O12-C13-C15-C16 179°; Si2 on C5 equatorial; N10 on C9 equatorial; C22 on C23 axial; C8 on C9 axial; O12 on C11 axial; C5 on C23 equatorial	0.0
2	C1-Si2-C5-N6 -72°; N10-C11-O12-C13 67°; C11-O12-C13-O14 1°; O12-C13-C15-C16 1°; Si2 on C5 equatorial; N10 on C9 equatorial; C22 on C23 axial; C8 on C9 axial; O12 on C11 axial; C5 on C23 equatorial	0.1
3	C1-Si2-C5-N6 44°; N10-C11-O12-C13 153°; C11-O12-C13-O14 0°; O12-C13-C15-C16 -177°; Si2 on C5 equatorial; N10 on C9 equatorial; C22 on C23 axial; C8 on C9 axial; O12 on C11 axial; C5 on C23 equatorial	23.6

## C[Si](C)(C)[C@@H]1NCC[C@H]2N[C@@H](OC(=O)c3ccccc3)CC[C@H]12

conformer	shape	relative energy (kJ/mol)
1	C1-Si2-C5-N6 -31°; N10-C11-O12-C13 -159°; C11-O12-C13-O14 0°; O12-C13-C15-C16 -178°; Si2 on C5 axial; N10 on C9 equatorial; C22 on C23 equatorial; C8 on C9 equatorial; O12 on C11 equatorial; C5 on C23 equatorial	0.0
2	C1-Si2-C5-N6 -59°; N10-C11-O12-C13 -72°; C11-O12-C13-O14 2°; O12-C13-C15-C16 -179°; hydrogen bond N10-H···O14 2.28 Å	15.6
3	C1-Si2-C5-N6 -175°; N10-C11-O12-C13 -71°; C11-O12-C13-O14 2°; O12-C13-C15-C16 178°; hydrogen bond N10-H···O14 2.28 Å	17.7
4	C1-Si2-C5-N6 -47°; N10-C11-O12-C13 -160°; C11-O12-C13-O14 0°; O12-C13-C15-C16 3°	24.8
5	C1-Si2-C5-N6 -58°; N10-C11-O12-C13 -160°; C11-O12-C13-O14 0°; O12-C13-C15-C16 -1°	24.8

## C[Si](C)(CC(=O)Oc1cccnn1)[C@@H]1C[C@@]2(NO)O[C@H](O)C[C@@H]12

conformer	shape	relative energy (kJ/mol)
1	C1-Si2-C4-C5 70°; Si2-C4-C5-O6 99°; C4-C5-O7-C8 -179°; C5-O7-C8-C9 -104°; C1-Si2-C14-C15 46°; hydrogen bond O18-H···O21 1.96 Å	0.0
2	C1-Si2-C4-C5 177°; Si2-C4-C5-O6 -162°; C4-C5-O7-C8 -177°; C5-O7-C8-C9 -47°; C1-Si2-C14-C15 -70°; hydrogen bond O18-H···O19 2.18 Å	0.5
3	C1-Si2-C4-C5 -39°; Si2-C4-C5-O6 -76°; C4-C5-O7-C8 180°; C5-O7-C8-C9 92°; C1-Si2-C14-C15 -60°; hydrogen bond O21-H···O18 1.94 Å	9.9
4	C1-Si2-C4-C5 -64°; Si2-C4-C5-O6 37°; C4-C5-O7-C8 168°; C5-O7-C8-C9 48°; C1-Si2-C14-C15 160°; hydrogen bond O18-H···O21 2.11 Å	10.9
5	C1-Si2-C4-C5 60°; Si2-C4-C5-O6 87°; C4-C5-O7-C8 167°; C5-O7-C8-C9 92°; C1-Si2-C14-C15 171°; hydrogen bond O18-H···O19 2.16 Å	11.7

## C[Si](C)(CC(=O)Oc1cccnn1)[C@@H]1C[C@@]2(NO)O[C@H](O)C[C@H]12

conformer	shape	relative energy (kJ/mol)
1	C1-Si2-C4-C5 76°; Si2-C4-C5-O6 93°; C4-C5-O7-C8 156°; C5-O7-C8-C9 114°; C1-Si2-C14-C15 108°; hydrogen bond O18-H···O19 2.24 Å; hydrogen bond O18-H···O21 2.06 Å	0.0
2	C1-Si2-C4-C5 57°; Si2-C4-C5-O6 -46°; C4-C5-O7-C8 171°; C5-O7-C8-C9 107°; C1-Si2-C14-C15 -2°; hydrogen bond O18-H···O6 1.87 Å; hydrogen bond O21-H···O18 1.90 Å	5.3
3	C1-Si2-C4-C5 -75°; Si2-C4-C5-O6 69°; C4-C5-O7-C8 174°; C5-O7-C8-C9 52°; C1-Si2-C14-C15 95°; hydrogen bond N17-H···O21 2.27 Å; hydrogen bond O18-H···O6 1.96 Å	10.9
4	C1-Si2-C4-C5 76°; Si2-C4-C5-O6 98°; C4-C5-O7-C8 177°; C5-O7-C8-C9 -51°; C1-Si2-C14-C15 -10°; hydrogen bond N17-H···O21 2.25 Å	16.9

## OC[C@@H](Cl)c1ccc(S)cn1

conformer	shape	relative energy (kJ/mol)
1	H12-O1-C2-C3 69°; O1-C2-C3-Cl4 172°; C2-C3-C5-C6 -173°; C7-C8-S9-H18 -179°; hydrogen bond O1-H···N11 2.10 Å	0.0
2	H12-O1-C2-C3 68°; O1-C2-C3-Cl4 172°; C2-C3-C5-C6 -172°; C7-C8-S9-H18 -6°; hydrogen bond O1-H···N11 2.09 Å	1.4
3	H12-O1-C2-C3 -57°; O1-C2-C3-Cl4 -59°; C2-C3-C5-C6 160°; C7-C8-S9-H18 -180°; hydrogen bond O1-H···N11 2.03 Å	5.4
4	H12-O1-C2-C3 -60°; O1-C2-C3-Cl4 62°; C2-C3-C5-C6 -92°; C7-C8-S9-H18 3°	5.9
5	H12-O1-C2-C3 -59°; O1-C2-C3-Cl4 -60°; C2-C3-C5-C6 163°; C7-C8-S9-H18 12°; hydrogen bond O1-H···N11 2.04 Å	6.9

## C=C[C@@H](C=O)/C=C\O

conformer	shape	relative energy (kJ/mol)
1	C1-C2-C3-C4 104°; C2-C3-C4-O5 106°; C2-C3-C6-C7 -97°; C6-C7-O8-H16 -9°; hydrogen bond O8-H···O5 1.73 Å	0.0
2	C1-C2-C3-C4 -117°; C2-C3-C4-O5 112°; C2-C3-C6-C7 -95°; C6-C7-O8-H16 -13°; hydrogen bond O8-H···O5 1.74 Å	2.2
3	C1-C2-C3-C4 107°; C2-C3-C4-O5 123°; C2-C3-C6-C7 55°; C6-C7-O8-H16 -11°	3.7
4	C1-C2-C3-C4 -18°; C2-C3-C4-O5 81°; C2-C3-C6-C7 -72°; C6-C7-O8-H16 -17°; hydrogen bond O8-H···O5 1.79 Å	4.4
5	C1-C2-C3-C4 -141°; C2-C3-C4-O5 2°; C2-C3-C6-C7 131°; C6-C7-O8-H16 -175°	9.1